Electron affinities of radicals, calculated (gas phase, 298.15 K, ±2 kJ/mol):

| radical | anion | electron affinity (kJ/mol) |
| --- | --- | --- |
| O=C[CH]NS(=O)(=O)C[N+](=O)[O-] | O=C[CH-]NS(=O)(=O)C[N+](=O)[O-] | 269 |
| O=CC[N]S(=O)(=O)C[N+](=O)[O-] | O=CC[N-]S(=O)(=O)C[N+](=O)[O-] | 397 |
| [NH]c1nnc(CCO)[nH]1 | [NH-]c1nnc(CCO)[nH]1 | 205 |
| NC1=NN=C(CCO)[N]1 | Nc1nnc(CCO)[n-]1 | 274 |
| [CH2]S(=O)CC[SiH3] | [CH2-]S(=O)CC[SiH3] | 180 |
| CS(=O)[CH]C[SiH3] | CS(=O)[CH-]C[SiH3] | 157 |